**Isomers (computed, gas phase, 298.15 K)**

C11H14F3N3O4S (±1.3 kJ/mol):

{"isomer": "CC(=O)NC(=O)[C@H]1N(C#N)CCC[C@]1(C(F)(F)F)S(C)(=O)=O", "relative_enthalpy_kj_per_mol": 6}
{"isomer": "CC(=O)NC(=O)[C@H]1N(C#N)CCC[C@@]1(C(F)(F)F)S(C)(=O)=O", "relative_enthalpy_kj_per_mol": 0}

C9H17NO (±0.9 kJ/mol):

{"isomer": "OCC[C@H]1CCN[C@@H]2CC[C@@H]12", "relative_enthalpy_kj_per_mol": 43}
{"isomer": "OCC[C@H]1CCN[C@H]2CC[C@H]12", "relative_enthalpy_kj_per_mol": 23}
{"isomer": "OCC[C@H]1CCN[C@@H]2CC[C@H]12", "relative_enthalpy_kj_per_mol": 10}
{"isomer": "OCC[C@H]1CCN[C@H]2CC[C@@H]12", "relative_enthalpy_kj_per_mol": 0}

C11H9N5O5S (±4 kJ/mol):

{"isomer": "O=Cc1nncnc1S(=O)(=O)Nc1cccc(NO)c1C=O", "relative_enthalpy_kj_per_mol": 222}
{"isomer": "COC(=O)c1cc(C(C)=O)n(/C(=C\\c2nnns2)C(=O)O)n1", "relative_enthalpy_kj_per_mol": 0}

C13H9F3S (±1.1 kJ/mol):

{"isomer": "FC(F)(F)c1ccc(/C=C\\c2cccs2)cc1", "relative_enthalpy_kj_per_mol": 15}
{"isomer": "FC(F)(F)c1ccc(/C=C/c2cccs2)cc1", "relative_enthalpy_kj_per_mol": 0}

C4H6N2OS (±1.5 kJ/mol):

{"isomer": "CS[C@H](CC#N)N=O", "relative_enthalpy_kj_per_mol": 258}
{"isomer": "N#CC[C@H](CS)N=O", "relative_enthalpy_kj_per_mol": 247}
{"isomer": "N#CCOC(=N)CS", "relative_enthalpy_kj_per_mol": 78}
{"isomer": "N#CCN(C=O)CS", "relative_enthalpy_kj_per_mol": 44}
{"isomer": "CC(=O)NCN=C=S", "relative_enthalpy_kj_per_mol": 0}

C14H24F2N4O (±1.3 kJ/mol):

{"isomer": "C[C@H]([C@H]1C[C@H]2[C@H]1CC[C@]2(CN)N(C)C)C(F)(F)N(O)C#N", "relative_enthalpy_kj_per_mol": 89}
{"isomer": "C[C@H]([C@H]1C[C@@H]2[C@@H]1CC[C@]2(CN)N(C)C)C(F)(F)N(O)C#N", "relative_enthalpy_kj_per_mol": 74}
{"isomer": "C[C@H]([C@H]1C[C@@H]2[C@H]1CC[C@@]2(CN)N(C)C)C(F)(F)N(O)C#N", "relative_enthalpy_kj_per_mol": 0}

C15H29FN2O3 (±1.3 kJ/mol):

{"isomer": "CC(C)[C@H]1C[C@H](N)[C@@H](F)[C@@H](CO[C@@H]2CCCCO2)N1CO", "relative_enthalpy_kj_per_mol": 17}
{"isomer": "CC(C)[C@H]1C[C@H](N)[C@@H](F)[C@H](CO[C@@H]2CCCCO2)N1CO", "relative_enthalpy_kj_per_mol": 16}
{"isomer": "CC(C)[C@H]1C[C@H](N)[C@H](F)[C@H](CO[C@H]2CCCCO2)N1CO", "relative_enthalpy_kj_per_mol": 13}
{"isomer": "CC(C)[C@H]1C[C@H](N)[C@@H](F)[C@H](CO[C@H]2CCCCO2)N1CO", "relative_enthalpy_kj_per_mol": 0}

C8H11NO (±0.8 kJ/mol):

{"isomer": "C=CC[C@H]1NC(=O)[C@H]1C=C", "relative_enthalpy_kj_per_mol": 3}
{"isomer": "C=CC[C@H]1NC(=O)[C@@H]1C=C", "relative_enthalpy_kj_per_mol": 0}